# Geometry, calculated (gas phase, Å, at the energy minimum)

24
C8H12O4
C -0.559 -1.207 -0.041
H 2.597 -2.591 -0.521
C 0.634 -1.789 -0.769
O 0.675 -1.840 -1.978
H 2.066 -1.522 0.805
H 0.063 0.150 1.583
O -2.109 1.686 1.244
H -1.467 -0.599 -1.917
C 0.616 1.079 -0.277
C 1.757 -2.292 0.097
C -0.311 0.187 0.562
H -0.280 2.604 1.854
C -1.717 0.758 0.589
O -2.513 0.089 -0.265
H 1.409 -3.144 0.682
C 0.537 2.552 0.117
H -0.835 -1.887 0.769
H -0.380 2.995 -0.276
H -2.424 -1.806 -1.036
C -1.767 -0.949 -0.931
O 0.613 2.739 1.517
H 1.377 3.085 -0.325
H 0.380 0.980 -1.340
H 1.638 0.721 -0.141

Structure: CC(=O)[C@@H]1COC(=O)[C@@H]1CCO

24
C8H12O4
H 0.102 -1.110 -1.366
H -1.966 0.081 2.554
C -0.975 -0.375 2.517
C 2.373 -0.144 -0.133
H -0.253 0.391 2.797
C -0.680 -0.832 1.117
H -2.928 0.820 -0.095
O -0.365 0.909 -3.400
C 0.073 -0.029 -1.189
H -0.609 1.207 0.443
H -0.928 -1.212 3.206
C 1.487 0.524 -1.159
O -2.040 0.692 -1.932
C -0.744 0.571 -2.318
H 3.407 0.178 -0.274
H 2.425 -0.253 1.814
C -2.205 0.187 -0.601
O 1.916 0.236 1.166
H 2.326 -1.230 -0.246
O -0.414 -1.983 0.847
H 1.463 1.598 -0.963
H -2.584 -0.834 -0.660
C -0.805 0.218 0.028
H 1.924 0.390 -2.149

Structure: CC(=O)[C@@H]1COC(=O)[C@H]1CCO

26
C10H13NO2
H 1.550 -2.156 1.991
C -0.181 2.469 -1.104
H -1.399 1.152 0.865
C 2.515 -0.679 0.012
C -3.365 -0.380 0.586
C -1.951 -0.654 0.140
C 0.757 -1.913 1.286
C 1.191 -0.735 0.451
C 0.767 1.375 -0.703
N -1.036 0.294 0.489
H -4.029 -0.539 -0.258
H 3.184 -1.482 0.287
H 0.311 3.171 -1.773
H -0.537 3.036 -0.241
C 2.970 0.380 -0.756
O 0.553 -3.075 0.507
H -1.056 2.065 -1.614
H 4.000 0.411 -1.083
C 2.097 1.405 -1.104
O -1.660 -1.669 -0.470
H -3.505 0.625 0.980
H 2.447 2.234 -1.705
C 0.326 0.294 0.075
H -0.136 -1.661 1.863
H -0.186 -2.867 -0.078
H -3.626 -1.102 1.357

Structure: CC(=O)Nc1c(C)cccc1CO

37
C15H15F3N2OS
S 0.971 3.634 -1.839
F 2.529 -1.909 -1.872
C -1.909 -0.658 -0.738
H -3.878 -3.298 2.309
C -0.834 0.170 -1.089
H -2.892 -0.483 -1.149
H 2.075 -2.199 1.185
C 0.788 2.880 -0.301
C -0.384 3.265 0.288
C -2.958 -2.770 2.064
H -1.093 -3.175 2.209
C 1.735 0.563 -0.614
O -1.899 -3.525 2.612
C 1.776 1.875 0.193
H 2.041 0.767 -1.641
N 1.766 -1.300 0.852
H 2.791 2.277 0.159
C -2.846 -2.618 0.550
H -0.699 2.895 1.253
F 4.232 -0.593 -1.711
C -1.717 -1.714 0.142
H 1.546 1.651 1.237
H -2.084 4.598 -0.209
H -3.009 -1.777 2.526
C 0.479 -1.190 0.349
C 3.372 -1.339 -1.009
C 0.391 -0.106 -0.532
H 3.443 -0.037 0.637
H -0.971 0.996 -1.775
H -0.855 5.123 -2.471
H -2.691 -3.610 0.120
N -0.510 -1.988 0.696
F 4.073 -2.323 -0.429
H -3.781 -2.223 0.152
C 2.659 -0.499 0.035
C -0.521 4.464 -1.688
C -1.135 4.177 -0.504

Structure: OCCc1ccc2c(n1)N[C@@H](C(F)(F)F)[C@@H]2Cc1cccs1

19
C6H10FNO
C -0.598 -0.502 0.280
H -2.334 0.594 0.879
C 1.701 -0.428 -0.630
H -2.550 -0.351 -0.593
H 0.381 1.234 1.084
O -0.155 -1.139 -2.031
H 1.905 0.574 -1.020
H -2.242 2.173 -0.766
C 0.246 -0.759 -0.960
C 0.382 0.157 1.256
H 0.119 -0.024 2.296
H -1.352 1.267 -1.772
H 1.818 -1.473 1.223
C 1.747 -0.438 0.884
N -1.490 1.500 -0.797
C -1.852 0.293 -0.052
H 2.589 0.117 1.287
H -0.886 -1.488 0.658
F 2.573 -1.307 -1.227

Structure: NC[C@@H]1CC[C@@H](F)C1=O

19
C6H10FNO
C -0.752 0.575 1.555
H -1.538 -1.175 0.619
H -0.340 -1.306 -2.298
O -1.740 1.083 -1.138
C 0.630 -1.191 0.278
F 0.290 0.486 -2.933
H 1.734 0.332 -0.792
C 0.054 -0.370 -1.890
H -0.073 2.257 0.622
H -1.764 0.981 1.630
C -0.960 0.196 -0.906
H 0.475 -2.266 0.179
C -0.723 -0.468 0.445
H 0.442 2.127 2.153
C 1.258 -0.625 -1.006
H 1.985 -1.291 -1.465
H 1.275 -1.022 1.137
N 0.266 1.597 1.311
H -0.520 0.079 2.498

Structure: NC[C@@H]1CC[C@H](F)C1=O